Computed acidities (gas phase, 298.15 K, ±2 kJ/mol)

**CC(=O)Nc1ccc(C(=O)O)cn1**

| ion formed | atom | deprotonation enthalpy (kJ/mol) |
| --- | --- | --- |
| CC(=O)Nc1ccc(C(=O)[O-])cn1 | O | 1404 |
| CC(=O)[N-]c1ccc(C(=O)O)cn1 | N | 1433 |
| [CH2-]C(=O)Nc1ccc(C(=O)O)cn1 | C | 1493 |

**Cc1cccc(NC[N+](=O)[O-])c1**

| ion formed | atom | deprotonation enthalpy (kJ/mol) |
| --- | --- | --- |
| Cc1cccc(N[CH-][N+](=O)[O-])c1 | C | 1458 |
| Cc1cccc([N-]C[N+](=O)[O-])c1 | N | 1464 |

**C#CCNC(=O)OCC=C**

| ion formed | atom | deprotonation enthalpy (kJ/mol) |
| --- | --- | --- |
| C#CC[N-]C(=O)OCC=C | N | 1479 |
| [C-]#CCNC(=O)OCC=C | C | 1547 |

**CC(=O)NC=NC(=O)Cc1ccc(Cl)cc1**

| ion formed | atom | deprotonation enthalpy (kJ/mol) |
| --- | --- | --- |
| CC(=O)[N-]C=NC(=O)Cc1ccc(Cl)cc1 | N | 1398 |
| CC(=O)NC=NC(=O)[CH-]c1ccc(Cl)cc1 | C | 1415 |
| [CH2-]C(=O)NC=NC(=O)Cc1ccc(Cl)cc1 | C | 1455 |